# Electron affinities of radicals (computed, gas phase, 298.15 K, machine-learned potential, ±0.5 kcal/mol)

{"radical": "CS(=O)[C]1CC=CCC1", "anion": "CS(=O)[C-]1CC=CCC1", "electron_affinity_kcal_per_mol": 32.9}
{"radical": "[NH]C1CN(Cl)CCO1", "anion": "[NH-]C1CN(Cl)CCO1", "electron_affinity_kcal_per_mol": 38.0}
{"radical": "[CH2]S(=O)C1CC=CCC1", "anion": "[CH2-]S(=O)C1CC=CCC1", "electron_affinity_kcal_per_mol": 41.8}
{"radical": "[CH2]C(=O)NCCC#N", "anion": "[CH2-]C(=O)NCCC#N", "electron_affinity_kcal_per_mol": 44.4}
{"radical": "CC(=O)NC[CH]C#N", "anion": "CC(=O)NC[CH-]C#N", "electron_affinity_kcal_per_mol": 45.3}
{"radical": "N#C[C](Br)CF", "anion": "N#C[C-](Br)CF", "electron_affinity_kcal_per_mol": 57.7}
{"radical": "CC(=O)[N]CCC#N", "anion": "CC(=O)[N-]CCC#N", "electron_affinity_kcal_per_mol": 74.7}